## Calculated reaction enthalpies from bond strengths (gas phase, 298.15 K, bond dissociation enthalpies in kcal/mol, machine-learned potential, ±0.5 kcal/mol)

CCNC(=O)NC=O + F (hydrogen fluoride) -> O=CNC(=O)NF + CC (ethane)
Broken: N-C in CCNC(=O)NC=O 97.8, F-H in F (hydrogen fluoride) 136.3
Formed: N-F in O=CNC(=O)NF 70.6, C-H in CC (ethane) 101.0
ΔH = 234.1 - 171.6 = 62.5 kcal/mol